Bond strengths, computed (isolated molecules, 298.15 K, from a machine-learned potential, ±0.5 kcal/mol)

O=C=C(F)Cc1cccs1:

bond: radicals formed, bond dissociation enthalpy (kcal/mol)
- C-C: O=C=[C]F + [CH2]c1cccs1, 77.1
- C-H: O=C=C(F)[CH]c1cccs1 + [H], 77.4
- C-C: [CH2]C(F)=C=O + [c]1cccs1, 83.9
- C-F: O=C=[C]Cc1cccs1 + [F], 100.2
- C-H: O=C=C(F)Cc1c[c]cs1 + [H], 115.3
- C-H: O=C=C(F)Cc1[c]ccs1 + [H], 115.5
- C-H: O=C=C(F)Cc1cc[c]s1 + [H], 117.8

CS(=O)(=O)c1cnccc1C=O:

- C-S: [CH3] + O=Cc1ccncc1[S](=O)=O, 72.5
- C-S: C[S](=O)=O + O=Cc1[c]cncc1, 80.2
- C-H: CS(=O)(=O)c1cnccc1[C]=O + [H], 90.1
- C-C: CS(=O)(=O)c1[c]ccnc1 + [CH]=O, 94.5
- C-H: [CH2]S(=O)(=O)c1cnccc1C=O + [H], 104.4
- C-H: CS(=O)(=O)c1[c]nccc1C=O + [H], 108.0
- C-H: CS(=O)(=O)c1cn[c]cc1C=O + [H], 108.3
- C-H: CS(=O)(=O)c1cnc[c]c1C=O + [H], 115.0